**Computed reaction energies (isolated molecules, 298.15 K, from a machine-learned potential, ±0.03 eV)**

reaction: type | ΔH (eV) | Gibbs energy of reaction (eV)
Cc1ccccc1Br + ClCl -> Cc1cccc(Cl)c1Br + Cl: chlorination of the aromatic ring | -1.179 | -1.152
Cc1ccccc1Br + ClCl -> ClCc1ccccc1Br + Cl: chlorination of a saturated carbon | -1.128 | -1.104